**Enthalpies of isomers, computed (isolated molecules, 298.15 K, ±0.3 kcal/mol)**

C8H12O4S

{"isomer": "C=C(CO/C=C\\OC(C)=O)[S@@](C)=O", "relative_enthalpy_kcal_per_mol": 0.0}
{"isomer": "C=C(CO/C=C/OC(C)=O)[S@@](C)=O", "relative_enthalpy_kcal_per_mol": 1.7}

C5H7NOSi

{"isomer": "C#CCCO[SiH2]C#N", "relative_enthalpy_kcal_per_mol": 21.4}
{"isomer": "C#C[SiH2]OCCC#N", "relative_enthalpy_kcal_per_mol": 19.6}
{"isomer": "O=c1ccn([SiH3])cc1", "relative_enthalpy_kcal_per_mol": 0.0}
{"isomer": "N#CCCC([SiH3])=C=O", "relative_enthalpy_kcal_per_mol": 24.4}
{"isomer": "O=c1cc([SiH3])cc[nH]1", "relative_enthalpy_kcal_per_mol": 1.3}